**Conformers (computed, gas phase, atoms numbered as in the SMILES, hydrogens last, ±0.1 kcal/mol)**

O[C@@H]1CCCC[C@H]1Br

conformer  shape                                                        relative energy (kcal/mol)
1          H9-O1-C2-C3 177°; O1 on C2 equatorial; Br8 on C7 equatorial  0.00
2          H9-O1-C2-C3 -168°; O1 on C2 axial; Br8 on C7 axial           2.62
3          H9-O1-C2-C3 -58°; O1 on C2 axial; Br8 on C7 axial            2.80
4          H9-O1-C2-C3 42°; O1 on C2 axial; Br8 on C7 axial             3.17
5          H9-O1-C2-C3 -65°; O1 on C2 equatorial; Br8 on C7 equatorial  3.29

CSc1cccc(OCC(C)=O)c1

conformer  shape                                                                     relative energy (kcal/mol)
1          C1-S2-C3-C4 179°; C6-C7-O8-C9 -179°; C7-O8-C9-C10 70°; O8-C9-C10-C11 30°  0.00
2          C1-S2-C3-C4 180°; C6-C7-O8-C9 0°; C7-O8-C9-C10 73°; O8-C9-C10-C11 23°     0.26
3          C1-S2-C3-C4 0°; C6-C7-O8-C9 -2°; C7-O8-C9-C10 74°; O8-C9-C10-C11 25°      0.57
4          C1-S2-C3-C4 -1°; C6-C7-O8-C9 2°; C7-O8-C9-C10 71°; O8-C9-C10-C11 26°      0.58